Calculated bond strengths (gas phase, 298.15 K, ±2 kJ/mol):

**CC(=O)Oc1cc(C(F)(F)F)no1**

{"bond": "C-H", "radicals_formed": "CC(=O)Oc1[c]c(C(F)(F)F)no1 + [H]", "bond_dissociation_enthalpy_kj_per_mol": 515.9}
{"bond": "C-F", "radicals_formed": "CC(=O)Oc1cc([C](F)F)no1 + [F]", "bond_dissociation_enthalpy_kj_per_mol": 503.6}
{"bond": "C-C", "radicals_formed": "CC(=O)Oc1c[c]no1 + F[C](F)F", "bond_dissociation_enthalpy_kj_per_mol": 459.7}
{"bond": "C-O", "radicals_formed": "CC([O])=O + FC(F)(F)c1c[c]on1", "bond_dissociation_enthalpy_kj_per_mol": 446.8}
{"bond": "C-H", "radicals_formed": "[CH2]C(=O)Oc1cc(C(F)(F)F)no1 + [H]", "bond_dissociation_enthalpy_kj_per_mol": 411.4}
{"bond": "C-C", "radicals_formed": "[CH3] + O=[C]Oc1cc(C(F)(F)F)no1", "bond_dissociation_enthalpy_kj_per_mol": 410.6}
{"bond": "C-O", "radicals_formed": "C[C]=O + [O]c1cc(C(F)(F)F)no1", "bond_dissociation_enthalpy_kj_per_mol": 279.8}

**C1CC(C2CCN=N2)C1**

{"bond": "C-H", "radicals_formed": "[CH]1CCC1C1CCN=N1 + [H]", "bond_dissociation_enthalpy_kj_per_mol": 419.6}
{"bond": "C-H", "radicals_formed": "[CH]1CC(C2CCN=N2)C1 + [H]", "bond_dissociation_enthalpy_kj_per_mol": 419.3}
{"bond": "C-H", "radicals_formed": "[CH]1CN=NC1C1CCC1 + [H]", "bond_dissociation_enthalpy_kj_per_mol": 412.2}
{"bond": "C-H", "radicals_formed": "C1C[C](C2CCN=N2)C1 + [H]", "bond_dissociation_enthalpy_kj_per_mol": 409.7}
{"bond": "C-H", "radicals_formed": "[CH]1CC(C2CCC2)N=N1 + [H]", "bond_dissociation_enthalpy_kj_per_mol": 359.8}
{"bond": "C-H", "radicals_formed": "C1CC([C]2CCN=N2)C1 + [H]", "bond_dissociation_enthalpy_kj_per_mol": 346.2}
{"bond": "C-C", "radicals_formed": "[CH]1CCC1 + [CH]1CCN=N1", "bond_dissociation_enthalpy_kj_per_mol": 324.4}

**CS(=O)(=O)c1cnc(C2CC2)nc1**

{"bond": "C-C", "radicals_formed": "CS(=O)(=O)c1cn[c]nc1 + [CH]1CC1", "bond_dissociation_enthalpy_kj_per_mol": 482.9}
{"bond": "C-H", "radicals_formed": "CS(=O)(=O)c1cnc(C2[CH]C2)nc1 + [H]", "bond_dissociation_enthalpy_kj_per_mol": 457.2}
{"bond": "C-H", "radicals_formed": "CS(=O)(=O)c1[c]nc(C2CC2)nc1 + [H]", "bond_dissociation_enthalpy_kj_per_mol": 449.2}
{"bond": "C-H", "radicals_formed": "[CH2]S(=O)(=O)c1cnc(C2CC2)nc1 + [H]", "bond_dissociation_enthalpy_kj_per_mol": 436.6}
{"bond": "C-H", "radicals_formed": "CS(=O)(=O)c1cnc([C]2CC2)nc1 + [H]", "bond_dissociation_enthalpy_kj_per_mol": 432.0}
{"bond": "C-S", "radicals_formed": "C[S](=O)=O + [c]1cnc(C2CC2)nc1", "bond_dissociation_enthalpy_kj_per_mol": 347.1}
{"bond": "C-S", "radicals_formed": "[CH3] + O=[S](=O)c1cnc(C2CC2)nc1", "bond_dissociation_enthalpy_kj_per_mol": 303.3}